Proton affinities, computed (isolated molecules, 298.15 K, machine-learned potential, ±2 kJ/mol):

Cc1ccc(CC(=O)ON=CCCO)cc1:

ion formed	atom	proton affinity (kJ/mol)
Cc1ccc(CC(=O)O[NH+]=CCCO)cc1	N	913
Cc1ccc(CC(=[OH+])ON=CCCO)cc1	O	887
Cc1ccc(CC(=O)[OH+]N=CCCO)cc1	O	833

CC(=O)OC=C=Cc1ccc(Cl)cc1:

ion formed	atom	proton affinity (kJ/mol)
CC(=[OH+])OC=C=Cc1ccc(Cl)cc1	O	833
CC(=O)[OH+]C=C=Cc1ccc(Cl)cc1	O	751

CN=CP(C)C:

ion formed	atom	proton affinity (kJ/mol)
C[NH+]=CP(C)C	N	950
CN=C[PH+](C)C	P	938

CC(=O)CC(C)(C)C1CCNC1:

ion formed	atom	proton affinity (kJ/mol)
CC(=O)CC(C)(C)C1CC[NH2+]C1	N	1010

CO[SiH2]S(C)=O:

ion formed	atom	proton affinity (kJ/mol)
CO[SiH2]S(C)=[OH+]	O	916

Cc1cnnc2ccccc12:

ion formed	atom	proton affinity (kJ/mol)
Cc1c[nH+]nc2ccccc12	N	955
Cc1cn[nH+]c2ccccc12	N	954